**Calculated electron affinities of radicals (gas phase, 298.15 K, from a machine-learned potential, ±0.5 kcal/mol)**

radical: anion; electron affinity (kcal/mol)
- CN=C([CH]C(=O)O)S(C)=O: CN=C([CH-]C(=O)O)S(C)=O; 68.2
- CN=C(CC([O])=O)S(C)=O: CN=C(CC(=O)[O-])S(C)=O; 93.7
- [CH2]S(=O)C(CC(=O)O)=NC: [CH2-]S(=O)C(CC(=O)O)=NC; 64.5
- CN=C([CH]C(=O)OC)OC: CN=C([CH-]C(=O)OC)OC; 55.4